Calculated proton affinities of Cc1nc2ccc(C(C)(C)C)cc2[nH]1 (isolated molecules, 298.15 K, from a machine-learned potential, ±0.6 kcal/mol)

ion formed: atom | proton affinity (kcal/mol)
Cc1[nH]c2cc(C(C)(C)C)ccc2[nH+]1: N | 234.9